Tautomeric equilibria (computed, gas phase, 298.15 K, machine-learned potential, ±0.5 kcal/mol)

{"tautomer_a": "CC(O)=Cc1ccc(CO)s1", "tautomer_b": "CC(=O)Cc1ccc(CO)s1", "delta_h_a_to_b_kcal_per_mol": -6.0, "delta_g_a_to_b_kcal_per_mol": -6.7}
{"tautomer_a": "C=C(O)Cc1ccc(CO)s1", "tautomer_b": "CC(=O)Cc1ccc(CO)s1", "delta_h_a_to_b_kcal_per_mol": -11.0, "delta_g_a_to_b_kcal_per_mol": -11.6}